Tautomers (computed, gas phase, 298.15 K, from a machine-learned potential, ±0.7 kcal/mol):

tautomer A,tautomer B,ΔH (A to B) (kcal/mol),ΔG (A to B) (kcal/mol),B at equilibrium (%)
COC(=O)CNC(=O)OCc1ccccc1,COC(O)=CNC(=O)OCc1ccccc1,23.0,23.9,<1
COC(=O)CNC(=O)OCc1ccccc1,COC(=O)CN=C(O)OCc1ccccc1,19.0,20.4,<1
COC(=O)CNC(=O)OCc1ccccc1,COC(O)=CN=C(O)OCc1ccccc1,39.7,40.4,<1